Computed geometry (gas phase, Å, at the energy minimum)

41
C15H19F3N2OS
C 1.076 1.388 0.378
O 3.699 0.098 -1.916
H 1.689 -1.488 -2.184
C 1.337 0.622 -2.013
C 1.353 -1.050 -0.115
C -3.055 -1.045 3.158
C -0.263 -1.837 -4.572
H 2.157 1.515 0.509
H 2.437 -0.994 0.015
H 0.659 1.525 3.104
F -0.453 -3.137 -4.371
S -0.678 -1.324 -1.846
N 1.031 -0.379 2.178
H -1.504 2.393 3.481
C 2.820 0.900 -2.109
C 0.691 -0.030 0.804
H -3.539 -2.009 3.065
C -3.288 1.198 3.432
H -0.396 -0.124 0.714
N -3.870 0.003 3.319
C -1.671 -0.953 3.108
H -1.062 -1.834 2.962
F -0.677 -1.556 -5.816
H 2.037 -0.385 2.291
H 0.586 2.125 1.016
C -1.073 0.299 3.230
H 1.042 -2.054 0.176
C 1.060 -0.821 -1.600
C -1.004 -0.976 -3.578
C 0.426 0.458 3.203
H 0.970 0.803 -3.030
H -0.818 0.065 -3.834
H -2.067 -1.168 -3.715
H -0.399 1.572 -1.178
H 3.065 1.944 -2.387
C 0.686 1.643 -1.075
H 0.971 2.652 -1.378
F 1.059 -1.611 -4.541
C -1.911 1.395 3.391
H -3.955 2.042 3.557
H 0.829 0.135 4.165

Structure: O=C[C@@H]1CC[C@H](NCc2ccncc2)C[C@H]1SCC(F)(F)F

32
C10H11F3N4O4
C -0.645 3.099 -3.080
O 2.333 -2.182 4.933
N 1.344 -2.068 2.780
H -2.606 1.138 -0.021
C -1.818 1.350 -0.743
O -0.981 3.990 -2.340
H 0.829 1.350 -1.457
H -3.016 0.694 -2.410
H 0.989 -0.384 -1.752
C 1.708 -1.548 3.925
N 0.822 0.102 2.959
C -0.830 0.206 -0.771
N 1.407 -0.236 4.067
N 0.790 -0.997 2.204
F 1.501 -4.228 4.640
H -0.773 -0.296 -3.484
C 0.240 -1.060 0.879
H -3.074 2.428 -2.115
O -0.276 0.108 0.573
O 0.289 -2.061 0.235
C -2.413 1.563 -2.134
C -1.334 1.759 -3.193
F 3.206 -3.890 5.901
H 0.223 3.231 -3.755
C -0.296 0.632 -3.163
C 0.289 0.450 -1.765
H -1.793 1.767 -4.189
F 3.404 -3.752 3.766
H -1.328 -0.739 -0.990
H -1.304 2.254 -0.415
H 0.505 0.836 -3.877
C 2.604 -3.517 4.792

Structure: O=C[C@H]1CC[C@@H](OC(=O)n2nnc(OC(F)(F)F)n2)CC1

42
C15H21ClN2O2S
H 1.736 -0.904 1.522
H -0.562 -0.240 -1.354
O 2.286 0.808 -2.882
H -0.495 -0.596 2.328
N -4.892 0.311 -0.201
C -0.698 -1.285 -1.086
C 0.419 -2.121 -1.711
C 0.739 2.360 2.050
C 2.697 -0.210 -2.380
C 1.769 -2.035 -1.005
H -0.355 -2.383 0.735
H -2.193 0.744 1.165
H 2.605 1.285 2.260
C -0.307 -0.287 1.293
Cl -2.403 1.664 -2.769
H 2.443 1.253 -0.031
H 0.107 -3.170 -1.700
H 1.006 2.795 1.082
C 1.533 1.078 2.275
H 1.297 0.686 3.269
C -1.130 0.987 1.076
C 1.206 0.008 1.225
H 1.683 -2.413 0.013
C 2.429 -0.649 -0.961
C -3.350 0.761 -1.713
H 3.306 -0.918 -2.976
H 2.453 -2.717 -1.517
H 0.999 3.099 2.808
C 1.721 0.443 -0.159
S -2.220 -1.797 -1.974
C -0.833 -1.447 0.434
H 3.419 -0.814 -0.518
N -4.285 -0.750 -0.449
C -3.296 -0.565 -1.397
H -1.037 1.739 3.084
H -0.981 1.373 0.063
O -4.294 1.370 -1.021
H -1.327 2.982 1.878
H 0.929 0.882 -0.763
H -1.889 -1.562 0.686
H 0.523 -1.837 -2.760
C -0.758 2.074 2.080

Structure: O=C[C@@H]1CC[C@@H](Sc2nnoc2Cl)C[C@@H]2CCCC[C@@H]2C1